## Computed reaction enthalpies from bond strengths (gas phase, 298.15 K, bond dissociation enthalpies in kJ/mol, from a machine-learned potential, ±2 kJ/mol)

CC(=O)NCCO + CCl → C + CC(=O)NCC(O)Cl: ΔH -48.6 kJ/mol
  broken: H-C in CC(=O)NCCO 386.7, C-Cl in CCl 349.7
  formed: H-C in C 438.0, C-Cl in CC(=O)NCC(O)Cl 347.0

CC(=O)OC(C)O + S → CC(=O)S + CC(O)O: ΔH 47.7 kJ/mol
  broken: C-O in CC(=O)OC(C)O 420.7, S-H in S 380.5
  formed: C-S in CC(=O)S 310.1, O-H in CC(O)O 443.4

CC(=O)OCC(N)O + C → COC(C)=O + CC(N)O: ΔH 23.2 kJ/mol
  broken: O-C in CC(=O)OCC(N)O 378.9, C-H in C 438.0
  formed: O-C in COC(C)=O 364.8, C-H in CC(N)O 428.9

CC(=O)OCC(O)C#N + C → COC(C)=O + CC(O)C#N: ΔH 18.9 kJ/mol
  broken: O-C in CC(=O)OCC(O)C#N 379.6, C-H in C 438.0
  formed: O-C in COC(C)=O 364.8, C-H in CC(O)C#N 433.9